Bond strengths, computed (isolated molecules, 298.15 K, some bonds left out, ±3 kJ/mol)

CS(=O)(=O)C(COC(N)=O)C1CC1C#Cc1nnon1:

bond	radicals formed	bond dissociation enthalpy (kJ/mol)
C-C	[C]#CC1CC1C(COC(N)=O)S(C)(=O)=O + [c]1nnon1	608
C-C	CS(=O)(=O)C(COC(N)=O)C1[CH]C1 + [C]#Cc1nnon1	582
N-H	CS(=O)(=O)C(COC([NH])=O)C1CC1C#Cc1nnon1 + [H] (hydrogen atom)	470
C-H	CS(=O)(=O)C(COC(N)=O)C1[CH]C1C#Cc1nnon1 + [H] (hydrogen atom)	466
C-H	CS(=O)(=O)C(COC(N)=O)[C]1CC1C#Cc1nnon1 + [H] (hydrogen atom)	450
C-N	CS(=O)(=O)C(CO[C]=O)C1CC1C#Cc1nnon1 + [NH2] (amino radical)	448
C-H	[CH2]S(=O)(=O)C(COC(N)=O)C1CC1C#Cc1nnon1 + [H] (hydrogen atom)	437
C-C	CS(=O)(=O)[CH]COC(N)=O + C(#CC1[CH]C1)c1nnon1	422
C-O	CS(=O)(=O)C(C[O])C1CC1C#Cc1nnon1 + N[C]=O	420
C-H	CS(=O)(=O)C([CH]OC(N)=O)C1CC1C#Cc1nnon1 + [H] (hydrogen atom)	413
C-H	CS(=O)(=O)[C](COC(N)=O)C1CC1C#Cc1nnon1 + [H] (hydrogen atom)	410
C-H	CS(=O)(=O)C(COC(N)=O)C1C[C]1C#Cc1nnon1 + [H] (hydrogen atom)	405
C-O	[CH2]C(C1CC1C#Cc1nnon1)S(C)(=O)=O + NC([O])=O	375
C-C	CS(=O)(=O)[CH]C1CC1C#Cc1nnon1 + [CH2]OC(N)=O	369
C-S	[CH3] (methyl radical) + NC(=O)OCC(C1CC1C#Cc1nnon1)[S](=O)=O	305
C-S	C[S](=O)=O + NC(=O)OC[CH]C1CC1C#Cc1nnon1	287

CS(=O)(=O)C(O)N1CCC1N:

bond	radicals formed	bond dissociation enthalpy (kJ/mol)
C-H	[CH2]S(=O)(=O)C(O)N1CCC1N + [H] (hydrogen atom)	439
C-H	CS(=O)(=O)C(O)N1C[CH]C1N + [H] (hydrogen atom)	430
N-H	CS(=O)(=O)C(O)N1CCC1[NH] + [H] (hydrogen atom)	428
C-H	CS(=O)(=O)C(O)N1[CH]CC1N + [H] (hydrogen atom)	406
C-H	CS(=O)(=O)C(O)N1CC[C]1N + [H] (hydrogen atom)	396
C-N	CS(=O)(=O)C(O)N1[CH]CC1 + [NH2] (amino radical)	379
C-H	CS(=O)(=O)[C](O)N1CCC1N + [H] (hydrogen atom)	367
C-O	CS(=O)(=O)[CH]N1CCC1N + [OH] (hydroxyl radical)	366
C-N	CS(=O)(=O)[CH]O + NC1CC[N]1	345
C-S	C[S](=O)=O + NC1CCN1[CH]O	279
C-S	[CH3] (methyl radical) + NC1CCN1C(O)[S](=O)=O	267